# Calculated proton affinities (isolated molecules, 298.15 K, ±2 kJ/mol)

## OC1CCCC(Cl)O1

{"ion_formed": "[OH2+]C1CCCC(Cl)O1", "atom": "O", "proton_affinity_kj_per_mol": 804.9}
{"ion_formed": "OC1CCCC(Cl)[OH+]1", "atom": "O", "proton_affinity_kj_per_mol": 804.1}

## C=CC=CC=CC(=O)O

{"ion_formed": "C=CC=CC=CC(O)=[OH+]", "atom": "O", "proton_affinity_kj_per_mol": 855.4}

## N=C(O)Cc1cccs1

{"ion_formed": "[NH2+]=C(O)Cc1cccs1", "atom": "N", "proton_affinity_kj_per_mol": 933.7}
{"ion_formed": "N=C([OH2+])Cc1cccs1", "atom": "O", "proton_affinity_kj_per_mol": 755.3}

## CC=C=CS(C)=O

{"ion_formed": "CC=C=CS(C)=[OH+]", "atom": "O", "proton_affinity_kj_per_mol": 908.8}

## Oc1cocc1C1CC1

{"ion_formed": "[OH2+]c1cocc1C1CC1", "atom": "O", "proton_affinity_kj_per_mol": 746.1}

## O=C(O)C1=NCCO1

{"ion_formed": "O=C(O)C1=[NH+]CCO1", "atom": "N", "proton_affinity_kj_per_mol": 896.7}
{"ion_formed": "OC(=[OH+])C1=NCCO1", "atom": "O", "proton_affinity_kj_per_mol": 803.1}
{"ion_formed": "O=C(O)C1=NCC[OH+]1", "atom": "O", "proton_affinity_kj_per_mol": 741.0}

## COC(=O)CC(N)CS

{"ion_formed": "COC(=O)CC([NH3+])CS", "atom": "N", "proton_affinity_kj_per_mol": 950.1}

## O=C(CC1CCC1)NO

{"ion_formed": "ONC(=[OH+])CC1CCC1", "atom": "O", "proton_affinity_kj_per_mol": 869.0}

## C=CCCC(CN)CS

{"ion_formed": "C=CCCC(C[NH3+])CS", "atom": "N", "proton_affinity_kj_per_mol": 945.3}
{"ion_formed": "C=CCCC(CN)C[SH2+]", "atom": "S", "proton_affinity_kj_per_mol": 827.6}

## CNc1cncc(F)c1

{"ion_formed": "CNc1c[nH+]cc(F)c1", "atom": "N", "proton_affinity_kj_per_mol": 940.6}
{"ion_formed": "C[NH2+]c1cncc(F)c1", "atom": "N", "proton_affinity_kj_per_mol": 865.3}

## NCNC(=O)CN

{"ion_formed": "NCNC(=[OH+])CN", "atom": "O", "proton_affinity_kj_per_mol": 941.2}
{"ion_formed": "NCC(=O)NC[NH3+]", "atom": "N", "proton_affinity_kj_per_mol": 937.5}
{"ion_formed": "NCNC(=O)C[NH3+]", "atom": "N", "proton_affinity_kj_per_mol": 925.3}